Calculated electron affinities of radicals (gas phase, 298.15 K, machine-learned potential, ±0.4 kcal/mol)

radical: anion; electron affinity (kcal/mol)
- C=CN(C)C[CH]C(C)=O: C=CN(C)C[CH-]C(C)=O; 48.9
- [CH2]C(=O)CCN(C)C=C: C=CN(C)CCC([CH2-])=O; 48.9
- C=CN(C)CC[O]: C=CN(C)CC[O-]; 48.7
- C=CN(C)C[NH]: C=CN(C)C[NH-]; 31.1
- C=CN(C)C[O]: C=CN(C)C[O-]; 53.8